# Computed electron affinities of radicals (gas phase, 298.15 K, machine-learned potential, ±0.5 kcal/mol)

radical: anion, electron affinity (kcal/mol)
- CC(C)(C)C1CCC(C[O])CC1: CC(C)(C)C1CCC(C[O-])CC1, 44.0
- [CH2]C(=O)NCO[SiH2]c1ccco1: [CH2-]C(=O)NCO[SiH2]c1ccco1, 46.4
- O=C[CH]N=CCCO: O=C[CH-]N=CCCO, 50.6
- [CH2]C(=O)CCOC(=N)C[SiH3]: [CH2-]C(=O)CCOC(=N)C[SiH3], 51.5
- CC(=O)[CH]COC(=N)C[SiH3]: CC(=O)[CH-]COC(=N)C[SiH3], 51.5
- [O]CCC=NCC=O: O=CCN=CCC[O-], 54.1
- [O]CCc1nsc2ccccc12: [O-]CCc1nsc2ccccc12, 55.4
- C#Cc1cccc2c1[N]C(C(=O)OC)=C2: C#Cc1cccc2cc(C(=O)OC)[n-]c12, 70.1
- CC(=O)[N]CO[SiH2]c1ccco1: CC(=O)[N-]CO[SiH2]c1ccco1, 72.9
- [C]#Cc1cccc2cc(C(=O)OC)[nH]c12: [C-]#Cc1cccc2cc(C(=O)OC)[nH]c12, 77.7